Geometry of ON[C@@H]1NC[C@@H]2CCCCC[C@]2(Cc2cccc3ncsc23)N1, C17H24N4OS (computed, gas phase, Å, at the energy minimum)

47
ON[C@@H]1NC[C@@H]2CCCCC[C@]2(Cc2cccc3ncsc23)N1 C17H24N4OS
O 1.91 3.32 1.33
N 2.66 2.10 1.52
C 2.18 1.11 0.58
N 2.69 1.45 -0.74
C 2.31 0.41 -1.69
C 0.79 0.38 -1.83
C 0.29 1.63 -2.57
C -0.91 1.34 -3.48
C -2.23 1.07 -2.77
C -2.17 0.04 -1.65
C -1.36 0.54 -0.45
C 0.13 0.16 -0.44
C 0.31 -1.33 -0.05
C -0.49 -1.81 1.14
C -1.74 -2.40 0.95
C -2.51 -2.88 2.01
C -2.05 -2.81 3.31
C -0.80 -2.24 3.54
N -0.20 -2.15 4.79
C 0.97 -1.61 4.67
S 1.47 -1.14 3.08
C -0.04 -1.74 2.46
N 0.74 1.00 0.60
H 2.51 3.85 0.80
H 2.36 1.80 2.44
H 2.61 0.16 0.93
H 3.70 1.52 -0.68
H 2.67 -0.58 -1.37
H 2.76 0.63 -2.65
H 0.54 -0.48 -2.45
H 1.10 2.01 -3.19
H 0.06 2.43 -1.87
H -1.05 2.19 -4.16
H -0.66 0.48 -4.11
H -2.97 0.75 -3.52
H -2.61 2.01 -2.35
H -1.77 -0.90 -2.02
H -3.18 -0.17 -1.32
H -1.79 0.20 0.49
H -1.43 1.63 -0.42
H 1.37 -1.53 0.13
H 0.02 -1.94 -0.91
H -2.12 -2.48 -0.06
H -3.47 -3.33 1.80
H -2.62 -3.19 4.14
H 1.63 -1.44 5.51
H 0.39 1.95 0.52

Rotational constants (GHz): 0.357, 0.202, 0.145